Vibrations (calculated, gas phase, harmonic):

**CSc1cc(F)ccn1, C6H6FNS**

Harmonic vibrations (cm^-1): 64, 151, 182, 186, 241, 293, 427, 449, 463, 520, 613, 726, 736, 746, 828, 869, 919, 982, 984, 991, 1003, 1089, 1127, 1265, 1282, 1317, 1360, 1406, 1464, 1481, 1506, 1616, 1644, 3064, 3161, 3169, 3186, 3214, 3232
Zero-point energy: 286.8 kJ/mol
Entropy at 298.15 K (vibrations below 60 cm^-1 counted as 60): 378.7 J/(mol K)
Rotational constants (GHz): 3.292, 0.877, 0.696

**CCO[C@@H]1CCC[C@@H](/C(=C/[C@H]2[C@H](OCC)[C@H]2C(F)F)B(O)O)CC1, C17H29BF2O4**

Harmonic vibrations (cm^-1): 7, 18, 27, 37, 46, 51, 56, 61, 66, 81, 96, 102, 114, 122, 157, 158, 178, 202, 231, 236, 248, 253, 258, 286, 293, 307, 308, 341, 360, 382, 425, 444, 453, 465, 485, 503, 521, 540, 553, 577, 598, 624, 640, 658, 699, 747, 767, 822, 823, 829, 843, 853, 869, 891, 900, 914, 934, 946, 960, 980, 1016, 1031, 1032, 1036, 1049, 1051, 1075, 1078, 1084, 1090, 1100, 1116, 1130, 1138, 1146, 1150, 1157, 1159, 1172, 1184, 1190, 1196, 1201, 1212, 1214, 1223, 1254, 1271, 1291, 1302, 1306, 1308, 1315, 1322, 1344, 1347, 1352, 1368, 1382, 1385, 1386, 1394, 1397, 1399, 1406, 1408, 1415, 1422, 1438, 1444, 1448, 1481, 1488, 1492, 1493, 1493, 1502, 1506, 1508, 1508, 1509, 1526, 1534, 1675, 2976, 2987, 2991, 3003, 3004, 3020, 3031, 3032, 3035, 3042, 3043, 3049, 3050, 3051, 3075, 3078, 3082, 3089, 3101, 3103, 3106, 3129, 3132, 3135, 3137, 3143, 3194, 3835, 3879
Zero-point energy: 1195.8 kJ/mol
Entropy at 298.15 K (vibrations below 60 cm^-1 counted as 60): 740.8 J/(mol K)
Rotational constants (GHz): 0.404, 0.098, 0.085

**CCO[C@@H]1CCC[C@@H](/C(=C\[C@H]2[C@@H](OCC)[C@H]2C(F)F)B(O)O)CC1, C17H29BF2O4**

Harmonic vibrations (cm^-1): 10, 14, 28, 37, 44, 46, 56, 66, 73, 79, 92, 109, 116, 129, 151, 178, 185, 191, 216, 245, 250, 261, 278, 291, 315, 340, 352, 371, 383, 394, 398, 418, 432, 456, 458, 507, 525, 548, 556, 576, 623, 626, 662, 679, 701, 724, 775, 804, 810, 817, 825, 846, 859, 884, 898, 901, 908, 943, 955, 958, 972, 979, 1016, 1027, 1032, 1046, 1059, 1061, 1091, 1093, 1098, 1108, 1115, 1125, 1138, 1139, 1156, 1162, 1178, 1187, 1192, 1196, 1211, 1214, 1234, 1250, 1257, 1283, 1292, 1308, 1317, 1332, 1336, 1345, 1351, 1370, 1372, 1377, 1378, 1387, 1390, 1393, 1400, 1406, 1411, 1414, 1417, 1419, 1421, 1426, 1451, 1479, 1487, 1490, 1493, 1494, 1495, 1496, 1501, 1506, 1508, 1520, 1532, 1666, 2983, 3002, 3015, 3020, 3024, 3028, 3032, 3041, 3042, 3043, 3050, 3057, 3062, 3066, 3074, 3079, 3080, 3091, 3117, 3118, 3129, 3130, 3135, 3146, 3166, 3181, 3191, 3870, 3880
Zero-point energy: 1197.6 kJ/mol
Entropy at 298.15 K (vibrations below 60 cm^-1 counted as 60): 734.5 J/(mol K)
Rotational constants (GHz): 0.275, 0.140, 0.119

**C=CCCNC(=O)[C@@H](N)c1ccc(C#N)cc1, C13H15N3O**

Harmonic vibrations (cm^-1): 18, 27, 33, 41, 71, 86, 121, 134, 140, 216, 235, 252, 274, 308, 341, 358, 407, 425, 440, 445, 488, 544, 555, 566, 607, 641, 654, 660, 704, 731, 796, 821, 846, 858, 873, 885, 914, 939, 952, 982, 996, 1004, 1016, 1033, 1040, 1102, 1115, 1134, 1171, 1174, 1199, 1220, 1230, 1259, 1275, 1300, 1318, 1324, 1333, 1352, 1366, 1381, 1401, 1443, 1456, 1483, 1494, 1545, 1566, 1613, 1655, 1661, 1692, 1744, 2280, 3034, 3041, 3065, 3099, 3124, 3133, 3141, 3196, 3200, 3212, 3214, 3231, 3496, 3582, 3612
Zero-point energy: 688.7 kJ/mol
Entropy at 298.15 K (vibrations below 60 cm^-1 counted as 60): 549.1 J/(mol K)
Rotational constants (GHz): 1.303, 0.194, 0.189

**CO[C@@H](C(=O)NC(C)=O)c1nonc1/C=N\c1cnon1, C10H10N6O5**

Harmonic vibrations (cm^-1): 34, 45, 51, 60, 83, 90, 96, 102, 132, 138, 159, 184, 187, 195, 228, 248, 275, 305, 322, 375, 391, 448, 486, 524, 560, 569, 589, 605, 626, 634, 657, 688, 742, 782, 800, 833, 847, 865, 877, 899, 917, 930, 933, 948, 1007, 1008, 1017, 1046, 1053, 1067, 1069, 1149, 1189, 1198, 1213, 1230, 1252, 1297, 1313, 1355, 1379, 1417, 1430, 1437, 1458, 1459, 1481, 1484, 1500, 1506, 1512, 1528, 1582, 1597, 1701, 1772, 1788, 3020, 3029, 3067, 3108, 3143, 3161, 3168, 3182, 3260, 3557
Zero-point energy: 578.1 kJ/mol
Entropy at 298.15 K (vibrations below 60 cm^-1 counted as 60): 595.2 J/(mol K)
Rotational constants (GHz): 0.437, 0.315, 0.259

**CCc1nc2ccc(C(=O)O)cc2[nH]1, C10H10N2O2**

Harmonic vibrations (cm^-1): 10, 56, 72, 133, 154, 213, 236, 277, 294, 329, 397, 436, 448, 471, 533, 556, 560, 630, 646, 674, 745, 761, 763, 791, 793, 852, 853, 911, 953, 972, 979, 1025, 1081, 1094, 1098, 1146, 1185, 1223, 1247, 1280, 1308, 1317, 1356, 1382, 1392, 1415, 1452, 1488, 1490, 1506, 1513, 1534, 1587, 1626, 1677, 1788, 3046, 3054, 3111, 3129, 3137, 3208, 3209, 3226, 3675, 3781
Zero-point energy: 498.1 kJ/mol
Entropy at 298.15 K (vibrations below 60 cm^-1 counted as 60): 455.0 J/(mol K)
Rotational constants (GHz): 2.201, 0.333, 0.298